Bonds broken and formed, calculated (gas phase, 298.15 K, bond dissociation enthalpies in kJ/mol, machine-learned potential, ±2 kJ/mol):

COC(=O)CC(C)C#N + O → N#CO + CCCC(=O)OC; broken C-C in COC(=O)CC(C)C#N 499.0, O-H in O 496.4; formed C-O in N#CO 491.9, C-H in CCCC(=O)OC 415.0; ΔH 995.4 - 906.9 = 88.5 kJ/mol

COCC(C#N)CBr + ClCl → Cl + N#CC(CBr)COCCl; broken H-C in COCC(C#N)CBr 407.3, Cl-Cl in ClCl 242.0; formed H-Cl in Cl 431.1, C-Cl in N#CC(CBr)COCCl 349.3; ΔH 649.3 - 780.4 = -131.1 kJ/mol